**Bond strengths of O=[N+]([O-])c1nc(C(F)(F)F)c[nH]1 (computed, isolated molecules, 298.15 K, machine-learned potential, ±0.5 kcal/mol)**

| bond | radicals formed | bond dissociation enthalpy (kcal/mol) |
| --- | --- | --- |
| C-C | O=[N+]([O-])c1n[c]c[nH]1 + F[C](F)F | 113.9 |
| C-F | O=[N+]([O-])c1nc([C](F)F)c[nH]1 + [F] | 121.4 |
| C-H | O=[N+]([O-])c1nc(C(F)(F)F)[c][nH]1 + [H] | 122.5 |
| N-H | O=[N+]([O-])C1=NC(C(F)(F)F)=C[N]1 + [H] | 105.4 |
| C-N | O=[N+][O-] + FC(F)(F)c1c[nH][c]n1 | 72.1 |